# Vibrations (computed, gas phase, harmonic)

## C[C@H](CO)CCl, C4H9ClO

Frequencies (harmonic, cm-1): 74, 163, 213, 215, 239, 264, 352, 488, 524, 715, 838, 884, 959, 973, 1078, 1098, 1117, 1140, 1227, 1262, 1281, 1324, 1351, 1382, 1419, 1459, 1483, 1506, 1512, 1526, 3014, 3026, 3042, 3061, 3098, 3118, 3123, 3168, 3864
Zero-point energy: 3.508 eV
Entropy at 298.15 K (vibrations below 60 cm^-1 counted as 60): 357.8 J/(mol K)
Rotational constants (GHz): 3.453, 2.056, 1.543

## O=C(c1c[nH]cn1)N(COc1ccccc1)c1nnc[nH]1, C13H12N6O2

Frequencies (harmonic, cm-1): 22, 28, 46, 52, 62, 89, 126, 140, 173, 208, 226, 248, 310, 326, 378, 395, 420, 425, 493, 516, 527, 560, 569, 622, 639, 653, 678, 706, 714, 719, 735, 762, 767, 784, 795, 818, 833, 847, 853, 918, 948, 954, 975, 985, 1001, 1015, 1032, 1045, 1051, 1074, 1087, 1091, 1103, 1117, 1132, 1154, 1169, 1202, 1234, 1242, 1261, 1267, 1320, 1344, 1356, 1364, 1370, 1404, 1454, 1468, 1474, 1492, 1530, 1534, 1537, 1546, 1589, 1596, 1640, 1651, 1694, 3124, 3183, 3190, 3202, 3205, 3209, 3213, 3268, 3282, 3296, 3603, 3672
Zero-point energy: 6.889 eV
Entropy at 298.15 K (vibrations below 60 cm^-1 counted as 60): 553.0 J/(mol K)
Rotational constants (GHz): 0.374, 0.292, 0.192

## CCCN(C)c1cccc(C(N)=O)c1, C11H16N2O

Frequencies (harmonic, cm-1): 37, 48, 59, 95, 111, 152, 161, 195, 229, 238, 287, 302, 334, 355, 397, 412, 423, 499, 507, 553, 582, 592, 626, 699, 716, 755, 758, 805, 858, 882, 888, 904, 909, 982, 996, 1020, 1059, 1098, 1108, 1124, 1131, 1145, 1149, 1197, 1205, 1256, 1280, 1328, 1332, 1347, 1354, 1378, 1401, 1409, 1419, 1466, 1491, 1498, 1500, 1509, 1511, 1521, 1528, 1538, 1620, 1627, 1656, 1753, 2992, 3034, 3035, 3047, 3074, 3076, 3092, 3109, 3121, 3133, 3184, 3201, 3222, 3226, 3602, 3736
Zero-point energy: 7.017 eV
Entropy at 298.15 K (vibrations below 60 cm^-1 counted as 60): 499.7 J/(mol K)
Rotational constants (GHz): 0.945, 0.465, 0.327

## COCC(=N)OCCF, C5H10FNO2

Frequencies (harmonic, cm-1): 48, 69, 93, 97, 138, 184, 232, 264, 359, 380, 443, 507, 575, 686, 876, 888, 898, 954, 1018, 1053, 1076, 1097, 1144, 1155, 1177, 1189, 1245, 1259, 1281, 1328, 1348, 1403, 1435, 1459, 1480, 1489, 1502, 1504, 1513, 1521, 1730, 2998, 3005, 3036, 3064, 3068, 3080, 3138, 3150, 3150, 3514
Zero-point energy: 4.296 eV
Entropy at 298.15 K (vibrations below 60 cm^-1 counted as 60): 419.9 J/(mol K)
Rotational constants (GHz): 4.123, 0.661, 0.634

## C#CNC(=O)c1nc(Br)no1, C5H2BrN3O2

Frequencies (harmonic, cm-1): 61, 72, 75, 148, 158, 280, 291, 295, 389, 428, 436, 526, 541, 562, 626, 691, 697, 797, 886, 923, 998, 1016, 1057, 1213, 1275, 1365, 1465, 1532, 1590, 1801, 2225, 3472, 3590
Zero-point energy: 1.952 eV
Entropy at 298.15 K (vibrations below 60 cm^-1 counted as 60): 427.7 J/(mol K)
Rotational constants (GHz): 2.372, 0.324, 0.285

## c1nc2n[nH]nc2nc1OCCCc1nnno1, C8H8N8O2

Frequencies (harmonic, cm-1): 16, 32, 45, 76, 98, 110, 168, 196, 250, 271, 322, 365, 385, 408, 467, 472, 525, 590, 614, 642, 657, 680, 689, 693, 717, 739, 763, 820, 866, 885, 897, 936, 949, 974, 983, 1030, 1041, 1050, 1080, 1098, 1111, 1177, 1215, 1219, 1264, 1271, 1293, 1330, 1357, 1377, 1385, 1390, 1408, 1430, 1434, 1458, 1482, 1485, 1487, 1517, 1577, 1587, 1597, 1626, 3056, 3061, 3068, 3107, 3113, 3128, 3183, 3663
Zero-point energy: 5.112 eV
Entropy at 298.15 K (vibrations below 60 cm^-1 counted as 60): 499.8 J/(mol K)
Rotational constants (GHz): 0.978, 0.243, 0.209